## Bond lengths and angles (calculated, gas phase, atoms numbered as in the SMILES, hydrogens last)

### C=C/C(=C(\Cl)O[C@@](N)(SC(N)=O)[C@@]1(Cl)CC[C@H]1F)n1cnnn1

| bond | length (Å) |
| --- | --- |
| C1=C2 | 1.338 |
| C2-C3 | 1.453 |
| C3=C4 | 1.347 |
| C4-Cl5 | 1.725 |
| C4-O6 | 1.340 |
| O6-C7 | 1.439 |
| C7-N8 | 1.416 |
| C7-S9 | 1.875 |
| S9-C10 | 1.790 |
| C10-N11 | 1.353 |
| C10=O12 | 1.215 |
| C7-C13 | 1.532 |
| C13-Cl14 | 1.785 |
| C13-C15 | 1.542 |
| C15-C16 | 1.548 |
| C16-C17 | 1.534 |
| C17-F18 | 1.390 |
| C3-N19 | 1.420 |
| N19:C20 | 1.341 |
| C20:N21 | 1.311 |
| N21:N22 | 1.364 |
| N22:N23 | 1.286 |
| C17-C13 | 1.554 |
| N23:N19 | 1.353 |
| C1-H24 | 1.081 |
| C1-H25 | 1.079 |
| C2-H26 | 1.080 |
| N8-H27 | 1.011 |
| N8-H28 | 1.017 |
| N11-H29 | 1.003 |
| N11-H30 | 1.004 |
| C15-H31 | 1.084 |
| C15-H32 | 1.088 |
| C16-H33 | 1.086 |
| C16-H34 | 1.086 |
| C17-H35 | 1.085 |
| C20-H36 | 1.073 |

| angle | value (degrees) |
| --- | --- |
| C1-C2-C3 | 123.6 |
| C2-C3-C4 | 125.7 |
| C2-C3-N19 | 117.4 |
| C4-C3-N19 | 116.9 |
| C3-C4-Cl5 | 121.1 |
| C3-C4-O6 | 122.6 |
| Cl5-C4-O6 | 115.9 |
| C4-O6-C7 | 119.6 |
| O6-C7-N8 | 110.8 |
| O6-C7-S9 | 109.5 |
| O6-C7-C13 | 102.7 |
| N8-C7-S9 | 115.9 |
| N8-C7-C13 | 111.4 |
| S9-C7-C13 | 105.5 |

### C=CC(=C)[C@@]1(B(O)O)SC[C@@H](C(F)F)[C@@H]1Cl

| bond | length (Å) |
| --- | --- |
| C1=C2 | 1.337 |
| C2-C3 | 1.466 |
| C3=C4 | 1.342 |
| C3-C5 | 1.513 |
| C5-B6 | 1.614 |
| B6-O7 | 1.353 |
| B6-O8 | 1.360 |
| C5-S9 | 1.867 |
| S9-C10 | 1.822 |
| C10-C11 | 1.521 |
| C11-C12 | 1.511 |
| C12-F13 | 1.360 |
| C12-F14 | 1.361 |
| C11-C15 | 1.522 |
| C15-Cl16 | 1.791 |
| C15-C5 | 1.538 |
| C1-H17 | 1.082 |
| C1-H18 | 1.080 |
| C2-H19 | 1.084 |
| C4-H20 | 1.081 |
| C4-H21 | 1.079 |
| O7-H22 | 0.960 |
| O8-H23 | 0.966 |
| C10-H24 | 1.087 |
| C10-H25 | 1.086 |
| C11-H26 | 1.092 |
| C12-H27 | 1.087 |
| C15-H28 | 1.089 |

| angle | value (degrees) |
| --- | --- |
| C1-C2-C3 | 127.0 |
| C2-C3-C4 | 118.3 |
| C2-C3-C5 | 118.3 |
| C4-C3-C5 | 123.3 |
| C3-C5-B6 | 111.0 |
| C3-C5-S9 | 109.1 |
| C3-C5-C15 | 113.4 |
| B6-C5-S9 | 109.4 |
| B6-C5-C15 | 111.7 |
| S9-C5-C15 | 101.7 |
| C5-B6-O7 | 118.3 |
| C5-B6-O8 | 121.7 |
| O7-B6-O8 | 120.0 |
| C5-S9-C10 | 95.7 |

### C=CC(=C)[C@@]1(C(C)=O)C[C@@H](CO)S[C@@]2(C#N)S[C@H]3CCCC[C@@]321

| bond | length (Å) |
| --- | --- |
| C1=C2 | 1.336 |
| C2-C3 | 1.480 |
| C3=C4 | 1.339 |
| C3-C5 | 1.542 |
| C5-C6 | 1.559 |
| C6-C7 | 1.516 |
| C6=O8 | 1.207 |
| C5-C9 | 1.550 |
| C9-C10 | 1.533 |
| C10-C11 | 1.525 |
| C11-O12 | 1.411 |
| C10-S13 | 1.823 |
| S13-C14 | 1.798 |
| C14-C15 | 1.458 |
| C15#N16 | 1.158 |
| C14-S17 | 1.863 |
| S17-C18 | 1.821 |
| C18-C19 | 1.503 |
| C19-C20 | 1.539 |
| C20-C21 | 1.538 |
| C21-C22 | 1.551 |
| C22-C23 | 1.544 |
| C23-C5 | 1.577 |
| C23-C14 | 1.614 |
| C23-C18 | 1.552 |
| C1-H24 | 1.082 |
| C1-H25 | 1.080 |
| C2-H26 | 1.083 |
| C4-H27 | 1.081 |
| C4-H28 | 1.080 |
| C7-H29 | 1.086 |
| C7-H30 | 1.087 |
| C7-H31 | 1.090 |
| C9-H32 | 1.087 |
| C9-H33 | 1.090 |
| C10-H34 | 1.090 |
| C11-H35 | 1.091 |
| C11-H36 | 1.091 |
| O12-H37 | 0.962 |
| C18-H38 | 1.095 |
| C19-H39 | 1.091 |
| C19-H40 | 1.086 |
| C20-H41 | 1.091 |
| C20-H42 | 1.093 |
| C21-H43 | 1.086 |
| C21-H44 | 1.091 |
| C22-H45 | 1.084 |
| C22-H46 | 1.092 |

| angle | value (degrees) |
| --- | --- |
| C1-C2-C3 | 124.2 |
| C2-C3-C4 | 119.9 |
| C2-C3-C5 | 117.7 |
| C4-C3-C5 | 122.3 |
| C3-C5-C6 | 103.8 |
| C3-C5-C9 | 108.3 |
| C3-C5-C23 | 115.1 |
| C6-C5-C9 | 107.0 |
| C6-C5-C23 | 109.2 |
| C9-C5-C23 | 112.8 |
| C5-C6-C7 | 117.0 |
| C5-C6-O8 | 123.4 |
| C7-C6-O8 | 119.6 |
| C5-C9-C10 | 116.2 |

### C=CC(=C)[C@@H]1C[C@@](Cl)(S(C)(=O)=O)CN([C@@H](N)NC(C)=O)[C@H]1N

| bond | length (Å) |
| --- | --- |
| C1=C2 | 1.339 |
| C2-C3 | 1.465 |
| C3=C4 | 1.340 |
| C3-C5 | 1.511 |
| C5-C6 | 1.540 |
| C6-C7 | 1.520 |
| C7-Cl8 | 1.789 |
| C7-S9 | 1.845 |
| S9-C10 | 1.767 |
| S9=O11 | 1.434 |
| S9=O12 | 1.440 |
| C7-C13 | 1.517 |
| C13-N14 | 1.450 |
| N14-C15 | 1.448 |
| C15-N16 | 1.448 |
| C15-N17 | 1.459 |
| N17-C18 | 1.357 |
| C18-C19 | 1.507 |
| C18=O20 | 1.224 |
| N14-C21 | 1.485 |
| C21-N22 | 1.433 |
| C21-C5 | 1.533 |
| C1-H23 | 1.082 |
| C1-H24 | 1.080 |
| C2-H25 | 1.084 |
| C4-H26 | 1.081 |
| C4-H27 | 1.079 |
| C5-H28 | 1.089 |
| C6-H29 | 1.092 |
| C6-H30 | 1.091 |
| C10-H31 | 1.087 |
| C10-H32 | 1.088 |
| C10-H33 | 1.083 |
| C13-H34 | 1.100 |
| C13-H35 | 1.087 |
| C15-H36 | 1.087 |
| N16-H37 | 1.014 |
| N16-H38 | 1.014 |
| N17-H39 | 1.011 |
| C19-H40 | 1.088 |
| C19-H41 | 1.088 |
| C19-H42 | 1.087 |
| C21-H43 | 1.097 |
| N22-H44 | 1.012 |
| N22-H45 | 1.009 |

| angle | value (degrees) |
| --- | --- |
| C1-C2-C3 | 126.4 |
| C2-C3-C4 | 119.0 |
| C2-C3-C5 | 117.5 |
| C4-C3-C5 | 123.4 |
| C3-C5-C6 | 107.3 |
| C3-C5-C21 | 115.1 |
| C6-C5-C21 | 112.6 |
| C5-C6-C7 | 113.7 |
| C6-C7-Cl8 | 109.9 |
| C6-C7-S9 | 112.6 |
| C6-C7-C13 | 109.9 |
| Cl8-C7-S9 | 107.9 |
| Cl8-C7-C13 | 108.0 |
| S9-C7-C13 | 108.4 |

### C=CC(=C)[C@@H]1C[C@](Cl)(S(C)(=O)=O)CN([C@@H](N)NC(C)=O)[C@H]1N

| bond | length (Å) |
| --- | --- |
| C1=C2 | 1.336 |
| C2-C3 | 1.475 |
| C3=C4 | 1.339 |
| C3-C5 | 1.510 |
| C5-C6 | 1.529 |
| C6-C7 | 1.517 |
| C7-Cl8 | 1.786 |
| C7-S9 | 1.822 |
| S9-C10 | 1.764 |
| S9=O11 | 1.435 |
| S9=O12 | 1.431 |
| C7-C13 | 1.521 |
| C13-N14 | 1.456 |
| N14-C15 | 1.459 |
| C15-N16 | 1.444 |
| C15-N17 | 1.463 |
| N17-C18 | 1.362 |
| C18-C19 | 1.508 |
| C18=O20 | 1.221 |
| N14-C21 | 1.466 |
| C21-N22 | 1.448 |
| C21-C5 | 1.545 |
| C1-H23 | 1.080 |
| C1-H24 | 1.082 |
| C2-H25 | 1.085 |
| C4-H26 | 1.081 |
| C4-H27 | 1.081 |
| C5-H28 | 1.093 |
| C6-H29 | 1.091 |
| C6-H30 | 1.092 |
| C10-H31 | 1.084 |
| C10-H32 | 1.086 |
| C10-H33 | 1.088 |
| C13-H34 | 1.099 |
| C13-H35 | 1.089 |
| C15-H36 | 1.085 |
| N16-H37 | 1.013 |
| N16-H38 | 1.012 |
| N17-H39 | 1.006 |
| C19-H40 | 1.088 |
| C19-H41 | 1.086 |
| C19-H42 | 1.089 |
| C21-H43 | 1.099 |
| N22-H44 | 1.014 |
| N22-H45 | 1.011 |

| angle | value (degrees) |
| --- | --- |
| C1-C2-C3 | 124.3 |
| C2-C3-C4 | 121.6 |
| C2-C3-C5 | 117.4 |
| C4-C3-C5 | 121.0 |
| C3-C5-C6 | 110.1 |
| C3-C5-C21 | 111.4 |
| C6-C5-C21 | 112.8 |
| C5-C6-C7 | 110.7 |
| C6-C7-Cl8 | 111.2 |
| C6-C7-S9 | 111.6 |
| C6-C7-C13 | 109.7 |
| Cl8-C7-S9 | 107.7 |
| Cl8-C7-C13 | 110.5 |
| S9-C7-C13 | 106.0 |